# Tautomers (computed, isolated molecules, 298.15 K, machine-learned potential, ±2 kJ/mol)

tautomer A,tautomer B,ΔH (A to B) (kJ/mol),ΔG (A to B) (kJ/mol)
CC(=O)ON1CCOC(CO)C1,C=C(O)ON1CCOC(CO)C1,97,100
CC(=O)ON1CCOC(Cc2ccccc2)C1,C=C(O)ON1CCOC(Cc2ccccc2)C1,96,100
CC(=O)ON1CCOC(Cl)C1,C=C(O)ON1CCOC(Cl)C1,104,107
CC(=O)ON1CCOC(F)C1,C=C(O)ON1CCOC(F)C1,94,97